# Calculated tautomers (gas phase, 298.15 K, ±1.9 kJ/mol)

| tautomer A | tautomer B | ΔH (A to B) (kJ/mol) | ΔG (A to B) (kJ/mol) |
| --- | --- | --- | --- |
| CCCC=NCOC(C)=O | C=C(O)OCN=CCCC | 105.6 | 108.1 |
| CCCC=NC[N+](=O)[O-] | CCCC=NC=[N+]([O-])O | 32.2 | 33.8 |
| CCCN=CCC(=O)OC | CCCN=CC=C(O)OC | 40.1 | 44.9 |
| CCCN=CCC(=O)OC | CCCNC=CC(=O)OC | -11.3 | -11.0 |
| CCCN=CCC(C)=O | CCCNC=CC(C)=O | -30.3 | -28.1 |
| CCCN=CCC(C)=O | C=C(O)CC=NCCC | 39.0 | 44.5 |
| CCCN=CCC(C)=O | CCCN=CC=C(C)O | -14.9 | -8.9 |
| CCCN=CCC(C)=O | C=C(O)C=CNCCC | 47.9 | 51.9 |
| CCCN=CCC=O | CCCNC=CC=O | -20.7 | -20.1 |
| CCCN=CCC=O | CCCN=CC=CO | -19.4 | -14.3 |
| CCCN=CCNC(C)=O | C=C(O)NCC=NCCC | 114.5 | 119.9 |
| CCCN=CCNC(C)=O | CCCN=CCN=C(C)O | 64.9 | 66.3 |
| CCCN=CCOC(C)=O | C=C(O)OCC=NCCC | 107.0 | 110.3 |
| CCN=CCNC(C)=O | C=C(O)NCC=NCC | 105.7 | 108.8 |
| CCN=CCNC(C)=O | CCN=CCN=C(C)O | 54.1 | 59.7 |
| CCN=CCOC(C)=O | C=C(O)OCC=NCC | 104.8 | 110.8 |
| CN(C)CN=CCC(N)=O | CN(C)CN=CC=C(N)O | 49.1 | 49.9 |
| CN(C)CN=CCC(N)=O | CN(C)CNC=CC(=N)O | 42.2 | 44.2 |
| CN(C)CN=CCC(N)=O | CN(C)CN=CCC(=N)O | 49.6 | 51.1 |
| CN(C)CN=CCC(N)=O | CN(C)CNC=CC(N)=O | -22.7 | -20.8 |
| CN(C)CN=CCC=O | CN(C)CN=CC=CO | -15.5 | -10.6 |
| CN(C)CN=CCC=O | CN(C)CNC=CC=O | -22.7 | -20.8 |
| CN(C)CN=CC[N+](=O)[O-] | CN(C)CN=CC=[N+]([O-])O | 20.3 | 24.8 |
| CN(C)CN=CC[N+](=O)[O-] | CN(C)CNC=C[N+](=O)[O-] | -30.1 | -26.4 |
| CN(C)CN=CC[N+](=O)[O-] | CN(C)CNC=C=[N+]([O-])O | 154.4 | 153.9 |